**Effects of one substituent, calculated (isolated molecules, 298.15 K, ±0.02 eV)**

Bond dissociation enthalpy:

substituent: molecule; product; bond dissociation enthalpy (eV)
- cyclobutyl: C=CCCCC(Cl)C1CCC1; C=CCCC[CH]C1CCC1 + [Cl]; 3.734
- fluoro: C=CCCCC(F)Cl; C=CCCC[CH]F + [Cl]; 3.715
- 4-cyanophenyl: C=CCCCC(Cl)c1ccc(C#N)cc1; C=CCCC[CH]c1ccc(C#N)cc1 + [Cl]; 3.125
- H: C=CCCCCCl; [CH2]CCCC=C + [Cl]; 3.695
- aminomethyl: C=CCCCC(Cl)CN; C=CCCC[CH]CN + [Cl]; 3.763
- dihydroxyboryl: C=CCCCC(Cl)B(O)O; C=CCCC[CH]B(O)O + [Cl]; 3.491
- carbamoyl: C=CCCCC(Cl)C(N)=O; C=CCCC[CH]C(N)=O + [Cl]; 3.424
- methoxycarbonyl: C=CCCCC(Cl)C(=O)OC; C=CCCC[CH]C(=O)OC + [Cl]; 3.266

Deprotonation enthalpy:

substituent: molecule; product; deprotonation enthalpy (eV)
- trifluoromethyl: Fc1c[nH]c(C(F)(F)F)n1; Fc1c[n-]c(C(F)(F)F)n1; 14.242
- carboxy: O=C(O)c1nc(F)c[nH]1; O=C(O)c1nc(F)c[n-]1; 14.236
- chloro: Fc1c[nH]c(Cl)n1; Fc1c[n-]c(Cl)n1; 14.443
- aminomethyl: NCc1nc(F)c[nH]1; NCc1nc(F)c[n-]1; 14.854
- phenyl: Fc1c[nH]c(-c2ccccc2)n1; Fc1c[n-]c(-c2ccccc2)n1; 14.562
- mercapto: Fc1c[nH]c(S)n1; Fc1c[n-]c(S)n1; 14.597
- methoxycarbonyl: COC(=O)c1nc(F)c[nH]1; COC(=O)c1nc(F)c[n-]1; 14.563
- hydroxy: Oc1nc(F)c[nH]1; Oc1nc(F)c[n-]1; 14.833
- acetamido: CC(=O)Nc1nc(F)c[nH]1; CC(=O)Nc1nc(F)c[n-]1; 14.652
- acetyl: CC(=O)c1nc(F)c[nH]1; CC(=O)c1nc(F)c[n-]1; 14.561
- ethyl: CCc1nc(F)c[nH]1; CCc1nc(F)c[n-]1; 14.927
- acetoxy: CC(=O)Oc1nc(F)c[nH]1; CC(=O)Oc1nc(F)c[n-]1; 14.656
- benzyl: Fc1c[nH]c(Cc2ccccc2)n1; Fc1c[n-]c(Cc2ccccc2)n1; 14.817
- isopropyl: CC(C)c1nc(F)c[nH]1; CC(C)c1nc(F)c[n-]1; 14.893
- tert-butyl: CC(C)(C)c1nc(F)c[nH]1; CC(C)(C)c1nc(F)c[n-]1; 14.859
- bromo: Fc1c[nH]c(Br)n1; Fc1c[n-]c(Br)n1; 14.412
- nitro: O=[N+]([O-])c1nc(F)c[nH]1; O=[N+]([O-])c1nc(F)c[n-]1; 13.963
- carbamoyl: NC(=O)c1nc(F)c[nH]1; NC(=O)c1nc(F)c[n-]1; 14.631
- methylsulfonyl: CS(=O)(=O)c1nc(F)c[nH]1; CS(=O)(=O)c1nc(F)c[n-]1; 14.124
- dimethylamino: CN(C)c1nc(F)c[nH]1; CN(C)c1nc(F)c[n-]1; 14.882

Proton affinity:

substituent: molecule; product; proton affinity (eV)
- 4-methoxyphenyl: COc1ccc(C(=O)CC2CCC2)cc1; COc1ccc(C(=[OH+])CC2CCC2)cc1; 9.444
- mercapto: O=C(S)CC1CCC1; [OH+]=C(S)CC1CCC1; 8.588
- chloro: O=C(Cl)CC1CCC1; [OH+]=C(Cl)CC1CCC1; 7.932
- H: O=CCC1CCC1; [OH+]=CCC1CCC1; 8.335
- 2-furyl: O=C(CC1CCC1)c1ccco1; [OH+]=C(CC1CCC1)c1ccco1; 9.177
- 4-pyridyl: O=C(CC1CCC1)c1ccncc1; [OH+]=C(CC1CCC1)c1ccncc1; 8.730
- methylthio: CSC(=O)CC1CCC1; CSC(=[OH+])CC1CCC1; 8.877
- 4-nitrophenyl: O=C(CC1CCC1)c1ccc([N+](=O)[O-])cc1; O=[N+]([O-])c1ccc(C(=[OH+])CC2CCC2)cc1; 8.704
- methoxy: COC(=O)CC1CCC1; COC(=[OH+])CC1CCC1; 8.782
- methoxymethyl: COCC(=O)CC1CCC1; COCC(=[OH+])CC1CCC1; 9.004
- 4-methylphenyl: Cc1ccc(C(=O)CC2CCC2)cc1; Cc1ccc(C(=[OH+])CC2CCC2)cc1; 9.227
- 4-chlorophenyl: O=C(CC1CCC1)c1ccc(Cl)cc1; [OH+]=C(CC1CCC1)c1ccc(Cl)cc1; 9.008